Calculated bond strengths (gas phase, 298.15 K, ±2 kJ/mol)

BrC(=CC1CO1)C1CC1

| bond | radicals formed | bond dissociation enthalpy (kJ/mol) |
| --- | --- | --- |
| C-C | Br[C]=CC1CO1 + [CH]1CC1 | 462 |
| C-H | BrC(=CC1CO1)C1[CH]C1 + [H] | 461 |
| C-H | BrC(=[C]C1CO1)C1CC1 + [H] | 456 |
| C-C | [CH]=C(Br)C1CC1 + [CH]1CO1 | 447 |
| C-H | BrC(=CC1[CH]O1)C1CC1 + [H] | 432 |
| C-H | BrC(=CC1CO1)[C]1CC1 + [H] | 403 |
| C-H | BrC(=C[C]1CO1)C1CC1 + [H] | 387 |
| C-Br | [Br] + [C](=CC1CO1)C1CC1 | 327 |

BrC=C(C1CCC1)C1CC1

| bond | radicals formed | bond dissociation enthalpy (kJ/mol) |
| --- | --- | --- |
| C-H | BrC=C(C1[CH]C1)C1CCC1 + [H] | 455 |
| C-H | Br[C]=C(C1CCC1)C1CC1 + [H] | 453 |
| C-C | BrC=[C]C1CCC1 + [CH]1CC1 | 439 |
| C-H | BrC=C(C1[CH]CC1)C1CC1 + [H] | 420 |
| C-H | BrC=C(C1C[CH]C1)C1CC1 + [H] | 420 |
| C-C | BrC=[C]C1CC1 + [CH]1CCC1 | 400 |
| C-H | BrC=C([C]1CC1)C1CCC1 + [H] | 395 |
| C-H | BrC=C([C]1CCC1)C1CC1 + [H] | 353 |
| C-Br | [Br] + [CH]=C(C1CCC1)C1CC1 | 338 |

C#CC(=C)C1CC1

| bond | radicals formed | bond dissociation enthalpy (kJ/mol) |
| --- | --- | --- |
| C-C | [C]#C + C=[C]C1CC1 | 560 |
| C-H | [C]#CC(=C)C1CC1 + [H] | 548 |
| C-H | [CH]=C(C#C)C1CC1 + [H] | 467 |
| C-H | C#CC(=C)C1[CH]C1 + [H] | 456 |
| C-C | C#C[C]=C + [CH]1CC1 | 420 |
| C-H | C#CC(=C)[C]1CC1 + [H] | 403 |

C#CC(=CC(C)=O)C1CC1

| bond | radicals formed | bond dissociation enthalpy (kJ/mol) |
| --- | --- | --- |
| C-C | [C]#C + CC(=O)C=[C]C1CC1 | 557 |
| C-H | [C]#CC(=CC(C)=O)C1CC1 + [H] | 547 |
| C-H | C#CC(=[C]C(C)=O)C1CC1 + [H] | 465 |
| C-H | C#CC(=CC(C)=O)C1[CH]C1 + [H] | 455 |
| C-C | C#C[C]=CC(C)=O + [CH]1CC1 | 420 |
| C-C | [CH]=C(C#C)C1CC1 + C[C]=O | 406 |
| C-H | C#CC(=CC(C)=O)[C]1CC1 + [H] | 401 |
| C-H | C#CC(=CC([CH2])=O)C1CC1 + [H] | 401 |
| C-C | C#CC(=C[C]=O)C1CC1 + [CH3] | 347 |